Distorted molecules, calculated positions (Å) and forces (meV/Å, ±9). Atoms in the order of the SMILES, hydrogens last

**CC#C/C=C/N(C)C[SiH3]**

Energy above the relaxed shape: 859 meV

{"atoms": ["C", "C", "C", "C", "C", "N", "C", "C", "Si", "H", "H", "H", "H", "H", "H", "H", "H", "H", "H", "H", "H", "H"],
 "positions": [[1.706, -3.676, -2.48], [1.614, -2.599, -1.592], [1.38, -1.628, -0.91], [1.132, -0.497, -0.084], [0.16, 0.395, -0.376], [-0.098, 1.569, 0.289], [0.64, 1.829, 1.502], [-1.47, 2.067, 0.246], [-2.681, 1.21, 1.425], [1.938, -3.488, -3.478], [2.856, -4.203, -2.155], [1.132, -4.529, -2.306], [1.766, -0.366, 0.782], [-0.476, 0.221, -1.235], [0.431, 1.098, 2.291], [1.708, 1.805, 1.29], [0.382, 2.821, 1.867], [-1.455, 3.141, 0.448], [-1.84, 1.955, -0.776], [-2.259, 1.397, 2.827], [-4.023, 1.804, 1.247], [-2.734, -0.233, 1.125]],
 "forces": [[5644.0, -2590.0, 1614.0], [-1087.0, 1574.0, 598.0], [-2.0, 200.0, 176.0], [152.0, -70.0, 62.0], [-23.0, 17.0, -22.0], [29.0, -43.0, -16.0], [-7.0, 30.0, 6.0], [-26.0, 22.0, -10.0], [-26.0, -3.0, -8.0], [-340.0, 622.0, -1683.0], [-2767.0, 1200.0, -841.0], [-1568.0, -952.0, 85.0], [-13.0, 26.0, 13.0], [-2.0, -3.0, 0.0], [-3.0, -11.0, 10.0], [8.0, 0.0, -5.0], [1.0, -7.0, 1.0], [3.0, -13.0, -5.0], [7.0, 2.0, 21.0], [5.0, 0.0, 3.0], [16.0, -3.0, 0.0], [4.0, 4.0, 0.0]]}

**C=C[C@@H](Br)O/C=C\c1ccc(C(F)(F)F)cc1**

Energy above the relaxed shape: 7431 meV

{"atoms": ["C", "C", "C", "Br", "O", "C", "C", "C", "C", "C", "C", "C", "F", "F", "F", "C", "C", "H", "H", "H", "H", "H", "H", "H", "H", "H", "H"],
 "positions": [[-0.262, 2.721, -2.701], [-0.63, 1.894, -3.749], [-1.088, 0.485, -3.232], [0.118, -0.842, -4.461], [-0.948, 0.062, -2.069], [-1.441, -1.107, -1.573], [-1.273, -1.602, -0.417], [-0.382, -0.907, 0.685], [-0.36, -1.722, 1.974], [0.259, -1.368, 3.054], [1.328, -0.382, 2.873], [1.955, 0.028, 4.003], [3.377, 0.418, 3.679], [1.891, -0.64, 5.093], [1.543, 1.406, 4.292], [1.234, 0.326, 1.447], [0.575, -0.011, 0.476], [-0.309, 2.392, -1.75], [-0.222, 3.961, -2.981], [-0.692, 2.098, -4.644], [-2.073, 0.063, -3.749], [-2.18, -1.566, -2.399], [-1.891, -2.361, -0.047], [-1.141, -2.56, 2.093], [0.021, -1.715, 3.995], [1.881, 1.07, 1.494], [0.634, 0.538, -0.36]],
 "forces": [[-1120.0, 3836.0, -6427.0], [519.0, -2713.0, 13492.0], [-1993.0, -524.0, -8278.0], [33.0, 211.0, -47.0], [2069.0, 609.0, 6002.0], [-3739.0, 66.0, -7061.0], [2764.0, 2039.0, 5398.0], [-3273.0, -7965.0, 840.0], [-5218.0, -733.0, -5739.0], [5105.0, 3674.0, 984.0], [-6148.0, -2394.0, -6577.0], [4998.0, 7616.0, 1475.0], [-2406.0, -1844.0, 914.0], [176.0, -571.0, 292.0], [-81.0, -2246.0, 202.0], [6302.0, -842.0, 13344.0], [-4580.0, -1664.0, -4857.0], [55.0, -740.0, 2973.0], [404.0, -3808.0, 1142.0], [-699.0, 1829.0, -8727.0], [1678.0, 1371.0, 985.0], [1642.0, 703.0, 2065.0], [-500.0, -1207.0, 30.0], [1124.0, 1443.0, -601.0], [-146.0, -1136.0, 1760.0], [2896.0, 3366.0, -513.0], [139.0, 1624.0, -3072.0]]}

**CC(=O)OC=C=CF**

Energy above the relaxed shape: 1547 meV

{"atoms": ["C", "C", "O", "O", "C", "C", "C", "F", "H", "H", "H", "H", "H"],
 "positions": [[-0.992, -2.405, 0.034], [-0.168, -1.332, 0.646], [0.593, -1.429, 1.646], [-0.142, -0.32, -0.124], [0.761, 0.787, 0.355], [0.523, 1.931, -0.278], [0.645, 3.021, -0.995], [-0.116, 4.201, -0.728], [-0.884, -3.287, 0.707], [-1.896, -2.177, 0.015], [-0.62, -2.738, -0.967], [1.386, 0.55, 1.103], [1.254, 3.317, -1.803]],
 "forces": [[7725.0, -4121.0, 1027.0], [3250.0, -2641.0, 3180.0], [-2477.0, -138.0, -2076.0], [1426.0, 4691.0, -720.0], [-4395.0, 640.0, -4518.0], [1131.0, -392.0, 237.0], [-1849.0, 1902.0, 1423.0], [778.0, -1989.0, 10.0], [-125.0, 558.0, -528.0], [-7960.0, 2151.0, -531.0], [-249.0, 728.0, 819.0], [1972.0, -776.0, 2437.0], [774.0, -613.0, -759.0]]}